Calculated conformers (isolated molecules, atoms numbered as in the SMILES, hydrogens last, ±0.4 kJ/mol)

NN[C@H]1CC[C@H]2C[C@](Cl)(Oc3ncn[nH]3)CC[C@H]2N[C@@H]1CCO:

conformer	shape	relative energy (kJ/mol)
1	H24-N1-N2-C3 -89°; N1-N2-C3-C4 56°; C7-C8-O10-C11 65°; C8-O10-C11-N12 -30°; N19-C20-C21-C22 162°; C5 on C6 axial; Cl9 on C8 axial; O10 on C8 equatorial; N19 on C18 equatorial	0.00
2	H24-N1-N2-C3 36°; N1-N2-C3-C4 176°; C7-C8-O10-C11 -65°; C8-O10-C11-N12 1°; N19-C20-C21-C22 66°; C5 on C6 axial; Cl9 on C8 axial; O10 on C8 equatorial; N19 on C18 equatorial; hydrogen bond O23-H···N19 1.94 Å	12.02
3	H24-N1-N2-C3 86°; N1-N2-C3-C4 70°; C7-C8-O10-C11 -166°; C8-O10-C11-N12 114°; N19-C20-C21-C22 61°; hydrogen bond O23-H···N19 1.96 Å	12.33
4	H24-N1-N2-C3 -95°; N1-N2-C3-C4 -72°; C7-C8-O10-C11 -165°; C8-O10-C11-N12 118°; N19-C20-C21-C22 -62°; hydrogen bond N2-H···O23 2.23 Å	18.20
5	H24-N1-N2-C3 -88°; N1-N2-C3-C4 77°; C7-C8-O10-C11 175°; C8-O10-C11-N12 20°; N19-C20-C21-C22 70°; hydrogen bond N19-H···O23 2.13 Å	18.32

NN[C@H]1CC[C@@H]2C[C@](Cl)(Oc3ncn[nH]3)CC[C@H]2N[C@H]1CCO:

conformer	shape	relative energy (kJ/mol)
1	H24-N1-N2-C3 88°; N1-N2-C3-C4 175°; C7-C8-O10-C11 174°; C8-O10-C11-N12 28°; N19-C20-C21-C22 -65°; C5 on C6 equatorial; Cl9 on C8 axial; O10 on C8 equatorial; N19 on C18 equatorial; hydrogen bond O23-H···N19 2.00 Å	0.00
2	H24-N1-N2-C3 -89°; N1-N2-C3-C4 74°; C7-C8-O10-C11 -62°; C8-O10-C11-N12 -3°; N19-C20-C21-C22 65°; C5 on C6 equatorial; Cl9 on C8 axial; O10 on C8 equatorial; N19 on C18 equatorial; hydrogen bond O23-H···N19 1.98 Å	0.51
3	H24-N1-N2-C3 154°; N1-N2-C3-C4 68°; C7-C8-O10-C11 64°; C8-O10-C11-N12 -28°; N19-C20-C21-C22 -48°; C5 on C6 equatorial; Cl9 on C8 axial; O10 on C8 equatorial; N19 on C18 equatorial	6.32
4	H24-N1-N2-C3 -33°; N1-N2-C3-C4 68°; C7-C8-O10-C11 173°; C8-O10-C11-N12 34°; N19-C20-C21-C22 62°; C5 on C6 equatorial; Cl9 on C8 axial; O10 on C8 equatorial; N19 on C18 equatorial; hydrogen bond N2-H···O23 2.17 Å	7.35
5	H24-N1-N2-C3 -31°; N1-N2-C3-C4 67°; C7-C8-O10-C11 174°; C8-O10-C11-N12 33°; N19-C20-C21-C22 -59°; C5 on C6 equatorial; Cl9 on C8 axial; O10 on C8 equatorial; N19 on C18 equatorial	11.04

NN[C@H]1CC[C@@H]2C[C@](Cl)(Oc3ncn[nH]3)CC[C@H]2N[C@@H]1CCO:

conformer	shape	relative energy (kJ/mol)
1	H24-N1-N2-C3 -156°; N1-N2-C3-C4 -58°; C7-C8-O10-C11 175°; C8-O10-C11-N12 24°; N19-C20-C21-C22 157°; C5 on C6 equatorial; Cl9 on C8 axial; O10 on C8 equatorial; N19 on C18 equatorial	0.00
2	H24-N1-N2-C3 -153°; N1-N2-C3-C4 78°; C7-C8-O10-C11 57°; C8-O10-C11-N12 -76°; N19-C20-C21-C22 179°; C5 on C6 equatorial; Cl9 on C8 axial; O10 on C8 equatorial; N19 on C18 equatorial; hydrogen bond N2-H···O23 2.12 Å	8.88
3	H24-N1-N2-C3 -149°; N1-N2-C3-C4 -54°; C7-C8-O10-C11 176°; C8-O10-C11-N12 23°; N19-C20-C21-C22 66°; C5 on C6 equatorial; Cl9 on C8 axial; O10 on C8 equatorial; N19 on C18 equatorial	9.24
4	H24-N1-N2-C3 34°; N1-N2-C3-C4 82°; C7-C8-O10-C11 42°; C8-O10-C11-N12 -104°; N19-C20-C21-C22 169°; C5 on C6 equatorial; Cl9 on C8 axial; O10 on C8 equatorial; N19 on C18 equatorial	12.82
5	H24-N1-N2-C3 -154°; N1-N2-C3-C4 76°; C7-C8-O10-C11 45°; C8-O10-C11-N12 -104°; N19-C20-C21-C22 176°; C5 on C6 equatorial; Cl9 on C8 axial; O10 on C8 equatorial; N19 on C18 equatorial	19.20

NN[C@H]1CC[C@H]2C[C@H]2S1:

conformer	shape	relative energy (kJ/mol)
1	H10-N1-N2-C3 86°; N1-N2-C3-C4 -63°	0.00
2	H10-N1-N2-C3 33°; N1-N2-C3-C4 177°	0.15
3	H10-N1-N2-C3 30°; N1-N2-C3-C4 176°	2.30
4	H10-N1-N2-C3 -156°; N1-N2-C3-C4 172°	3.13
5	H10-N1-N2-C3 -34°; N1-N2-C3-C4 -65°	3.88